Reaction enthalpies from bond strengths (calculated, isolated molecules, 298.15 K, bond dissociation enthalpies in kcal/mol, from a machine-learned potential, ±0.6 kcal/mol)

Cc1ccc2c(C(=O)O)c[nH]c2c1 + bromine (BrBr) -> O=C(O)c1c[nH]c2cc(Br)ccc12 + bromomethane (CBr): ΔH -3.1 kcal/mol
  broken: C-C in Cc1ccc2c(C(=O)O)c[nH]c2c1 103.4, Br-Br in bromine (BrBr) 46.0
  formed: C-Br in O=C(O)c1c[nH]c2cc(Br)ccc12 82.3, C-Br in bromomethane (CBr) 70.2